Relaxed molecules: calculated positions (Å); atoms in the order of the SMILES, hydrogens last

31
C11H16O4
C 2.383 0.691 -3.502
C 2.141 0.850 -2.202
C 1.658 -0.249 -1.308
C 2.628 -0.550 -0.177
C 2.096 -1.727 0.627
C 1.610 -1.455 2.021
O 2.049 -2.827 0.120
O 0.440 0.113 -0.665
C -0.680 0.060 -1.518
C -1.909 0.434 -0.757
C -1.910 0.841 0.509
C -3.155 1.192 1.257
C -3.246 0.475 2.580
O -2.346 -0.093 3.140
O -4.487 0.565 3.102
H 2.230 -0.266 -3.984
H 2.744 1.505 -4.114
H 2.290 1.814 -1.728
H 1.507 -1.164 -1.891
H 3.596 -0.825 -0.594
H 2.744 0.340 0.443
H 2.406 -0.998 2.612
H 1.273 -2.374 2.490
H 0.788 -0.740 1.970
H -0.792 -0.955 -1.921
H -0.547 0.733 -2.374
H -2.842 0.343 -1.303
H -0.975 0.917 1.045
H -4.053 0.979 0.679
H -3.184 2.259 1.494
H -4.455 0.110 3.953

SMILES: C=C[C@@H](CC(C)=O)OC/C=C/CC(=O)O

---

27
C9H16OSi
C 0.129 1.329 -2.128
Si 1.088 -0.269 -1.993
C 2.914 0.066 -2.206
C 0.532 -1.460 -3.322
C 0.795 -1.029 -0.322
C 0.012 -0.491 0.635
C -0.202 -1.091 1.938
C -0.976 -0.586 2.923
C -1.746 0.637 2.870
C -2.466 1.052 3.919
O -3.193 2.202 3.868
H -0.944 1.161 -2.022
H 0.298 1.789 -3.102
H 0.437 2.045 -1.365
H 3.492 -0.856 -2.118
H 3.278 0.760 -1.448
H 3.123 0.496 -3.188
H 0.721 -1.053 -4.317
H -0.535 -1.672 -3.241
H 1.067 -2.409 -3.245
H 1.283 -1.972 -0.074
H -0.493 0.449 0.434
H 0.316 -2.025 2.124
H -1.037 -1.143 3.851
H -1.757 1.240 1.973
H -2.501 0.496 4.848
H -3.639 2.333 4.704

SMILES: C[Si](C)(C)/C=C/C=C\C=C\O